Bond strengths (computed, isolated molecules, 298.15 K, some bonds left out, ±2 kJ/mol)

NNc1c(F)c(Cl)cc(C#Cc2ccccc2)c1OC(F)(F)F

bond: radicals formed; bond dissociation enthalpy (kJ/mol)
- C-C: [C]#Cc1cc(Cl)c(F)c(NN)c1OC(F)(F)F + [c]1ccccc1; 586
- C-C: NNc1c(OC(F)(F)F)[c]cc(Cl)c1F + [C]#Cc1ccccc1; 582
- C-F: NNc1c(F)c(Cl)cc(C#Cc2ccccc2)c1O[C](F)F + [F]; 531
- C-F: NNc1[c]c(Cl)cc(C#Cc2ccccc2)c1OC(F)(F)F + [F]; 511
- C-H: NNc1c(F)c(Cl)[c]c(C#Cc2ccccc2)c1OC(F)(F)F + [H]; 488
- C-H: NNc1c(F)c(Cl)cc(C#Cc2[c]cccc2)c1OC(F)(F)F + [H]; 476
- C-H: NNc1c(F)c(Cl)cc(C#Cc2cc[c]cc2)c1OC(F)(F)F + [H]; 473
- C-H: NNc1c(F)c(Cl)cc(C#Cc2c[c]ccc2)c1OC(F)(F)F + [H]; 472
- C-O: NNc1[c]c(C#Cc2ccccc2)cc(Cl)c1F + [O]C(F)(F)F; 450
- C-Cl: NNc1c(F)[c]cc(C#Cc2ccccc2)c1OC(F)(F)F + [Cl]; 402
- C-N: [NH]N + Fc1[c]c(OC(F)(F)F)c(C#Cc2ccccc2)cc1Cl; 357
- N-H: [NH]Nc1c(F)c(Cl)cc(C#Cc2ccccc2)c1OC(F)(F)F + [H]; 349
- N-H: N[N]c1c(F)c(Cl)cc(C#Cc2ccccc2)c1OC(F)(F)F + [H]; 324
- C-O: NNc1c([O])c(C#Cc2ccccc2)cc(Cl)c1F + F[C](F)F; 292
- N-N: [NH2] + [NH]c1c(F)c(Cl)cc(C#Cc2ccccc2)c1OC(F)(F)F; 228

O=[N+]([O-])OCCCl

- C-H: O=[N+]([O-])OC[CH]Cl + [H]; 407
- C-C: [CH2]O[N+](=O)[O-] + [CH2]Cl; 365
- C-Cl: [CH2]CO[N+](=O)[O-] + [Cl]; 349
- C-O: [O][N+](=O)[O-] + [CH2]CCl; 338
- N-O: O=[N+][O-] + [O]CCCl; 168

CC(=O)Oc1ncccc1[N+](=O)[O-]

- C-H: CC(=O)Oc1ncc[c]c1[N+](=O)[O-] + [H]; 483
- C-H: CC(=O)Oc1nc[c]cc1[N+](=O)[O-] + [H]; 481
- C-H: CC(=O)Oc1n[c]ccc1[N+](=O)[O-] + [H]; 456
- C-H: [CH2]C(=O)Oc1ncccc1[N+](=O)[O-] + [H]; 414
- C-O: CC([O])=O + O=[N+]([O-])c1[c]nccc1; 406
- C-C: [CH3] + O=[C]Oc1ncccc1[N+](=O)[O-]; 403
- C-O: C[C]=O + [O]c1ncccc1[N+](=O)[O-]; 352
- C-N: CC(=O)Oc1[c]cccn1 + O=[N+][O-]; 290

CP(C)C1COC1=O

- C-H: CP(C)C1[CH]OC1=O + [H]; 422
- C-H: [CH2]P(C)C1COC1=O + [H]; 413
- C-H: CP(C)[C]1COC1=O + [H]; 392
- C-P: [CH3] + C[P]C1COC1=O; 314
- C-P: C[P]C + O=C1[CH]CO1; 312

C#CCC=C(C)O

- C-H: [C]#CCC=C(C)O + [H]; 558
- C-H: C#CC[C]=C(C)O + [H]; 470
- C-O: C#CCC=[C]C + [OH]; 462
- C-C: [C]#C + [CH2]C=C(C)O; 456
- C-C: C#CCC=[C]O + [CH3]; 435
- C-C: C#C[CH2] + [CH]=C(C)O; 383
- C-H: C#CCC=C([CH2])O + [H]; 376
- O-H: C#CCC=C(C)[O] + [H]; 347
- C-H: C#C[CH]C=C(C)O + [H]; 314

O=C(Cc1cccs1)C(=O)CC(F)(F)F

- C-F: O=C(C[C](F)F)C(=O)Cc1cccs1 + [F]; 529
- C-H: O=C(Cc1cc[c]s1)C(=O)CC(F)(F)F + [H]; 493
- C-H: O=C(Cc1[c]ccs1)C(=O)CC(F)(F)F + [H]; 486
- C-H: O=C(Cc1c[c]cs1)C(=O)CC(F)(F)F + [H]; 484
- C-C: [CH2]C(=O)C(=O)CC(F)(F)F + [c]1cccs1; 419
- C-H: O=C([CH]C(F)(F)F)C(=O)Cc1cccs1 + [H]; 408
- C-C: [CH2]C(=O)C(=O)Cc1cccs1 + F[C](F)F; 377
- C-C: O=[C]C(=O)Cc1cccs1 + [CH2]C(F)(F)F; 346
- C-H: O=C([CH]c1cccs1)C(=O)CC(F)(F)F + [H]; 320
- C-C: O=[C]Cc1cccs1 + O=[C]CC(F)(F)F; 312
- C-C: O=[C]C(=O)CC(F)(F)F + [CH2]c1cccs1; 294

COC(=O)c1cc2ccc(F)cc2o1

- C-F: COC(=O)c1cc2cc[c]cc2o1 + [F]; 528
- C-H: COC(=O)c1[c]c2ccc(F)cc2o1 + [H]; 507
- C-H: COC(=O)c1cc2ccc(F)[c]c2o1 + [H]; 494
- C-H: COC(=O)c1cc2c[c]c(F)cc2o1 + [H]; 484
- C-H: COC(=O)c1cc2[c]cc(F)cc2o1 + [H]; 477
- C-C: CO[C]=O + Fc1ccc2c[c]oc2c1; 474
- C-O: C[O] + O=[C]c1cc2ccc(F)cc2o1; 419
- C-H: [CH2]OC(=O)c1cc2ccc(F)cc2o1 + [H]; 416
- C-O: [CH3] + [O]C(=O)c1cc2ccc(F)cc2o1; 373

CC(C)(CC(N)=O)Cc1ccccc1

- C-H: CC(C)(CC(N)=O)Cc1cc[c]cc1 + [H]; 471
- C-H: CC(C)(CC(N)=O)Cc1c[c]ccc1 + [H]; 470
- N-H: CC(C)(CC([NH])=O)Cc1ccccc1 + [H]; 469
- C-H: CC(C)(CC(N)=O)Cc1[c]cccc1 + [H]; 469
- C-C: [CH2]C(C)(C)CC(N)=O + [c]1ccccc1; 440
- C-H: [CH2]C(C)(CC(N)=O)Cc1ccccc1 + [H]; 428
- C-N: CC(C)(C[C]=O)Cc1ccccc1 + [NH2]; 413
- C-H: CC(C)([CH]C(N)=O)Cc1ccccc1 + [H]; 398
- C-H: CC(C)([CH]c1ccccc1)CC(N)=O + [H]; 390
- C-C: [CH2]C(C)(C)Cc1ccccc1 + N[C]=O; 370
- C-C: [CH3] + C[C](CC(N)=O)Cc1ccccc1; 362
- C-C: C[C](C)Cc1ccccc1 + [CH2]C(N)=O; 352
- C-C: C[C](C)CC(N)=O + [CH2]c1ccccc1; 316